Calculated forces (±0.009 eV/Å), one bond to hydrogen stretched or pressed. Atoms in the order of the SMILES, hydrogens last

| molecule | bond | relaxed length (Å) | length (Å) | force on H, away from its neighbour (eV/Å) | energy above the relaxed shape (eV) |
| --- | --- | --- | --- | --- | --- |
| C=C[C@@H](C[C@H](C=C)S(C)(=O)=O)OC(C)=O | C14–H30 | 1.088 | 1.306 | -4.075 | 0.541 |
| NC[C@@H](CC(F)(F)F)c1ccccc1 | C13–H25 | 1.081 | 1.298 | -4.182 | 0.555 |
| C[Si](C)(C)CC(=O)C(=O)COC(F)(F)F | C4–H24 | 1.091 | 1.310 | -3.964 | 0.533 |
| COC(=O)/C=C/c1cccc(N)c1 | C1–H16 | 1.086 | 0.957 | 6.422 | 0.366 |